Tautomers (calculated, gas phase, 298.15 K, ±1.4 kJ/mol):

tautomer A         tautomer B         ΔH (A to B) (kJ/mol)  ΔG (A to B) (kJ/mol)
O=CC(CC1CO1)N=O    O=CC(CC1CO1)=NO    -87                   -85
O=NC(=CO)CC1CO1    O=CC(CC1CO1)=NO    -55                   -60
[O-][N+](O)=CC=NO  O=[N+]([O-])CC=NO  -27                   -29
O=NCC=[N+]([O-])O  O=[N+]([O-])CC=NO  -111                  -109
O=NCC[N+](=O)[O-]  O=[N+]([O-])CC=NO  -61                   -61
[O-][N+](O)=C=CNO  O=[N+]([O-])CC=NO  -196                  -202
O=NC(CO)C(F)(F)F   OCC(=NO)C(F)(F)F   -58                   -58
OC=C(O)NO          OCC(O)=NO          -78                   -79
O=CC(O)NO          OCC(O)=NO          -43                   -46
O=NC(O)CO          OCC(O)=NO          -89                   -92
O=C(CO)NO          OCC(O)=NO          10                    9